## Calculated geometry and vibrations (gas phase, Å, at the energy minimum)

### CC(=O)CCO[C@@H]1CC[C@@H](C(N)=O)S1, C9H15NO3S

Frequencies (harmonic, cm-1): 21, 32, 35, 47, 55, 99, 116, 137, 218, 239, 269, 298, 323, 342, 377, 409, 427, 473, 501, 510, 521, 579, 616, 656, 714, 727, 773, 800, 818, 839, 910, 926, 956, 963, 992, 1018, 1043, 1072, 1102, 1103, 1122, 1139, 1166, 1196, 1202, 1232, 1250, 1286, 1294, 1301, 1339, 1360, 1368, 1382, 1384, 1405, 1438, 1452, 1474, 1482, 1486, 1498, 1514, 1602, 1754, 1781, 3017, 3040, 3043, 3047, 3062, 3065, 3074, 3095, 3106, 3112, 3121, 3134, 3165, 3585, 3729
Zero-point energy: 630 kJ/mol
Entropy at 298.15 K (vibrations below 60 cm^-1 counted as 60): 523.9 J/(mol K)
Rotational constants (GHz): 1.795, 0.244, 0.236

29
C9H15NO3S
H 2.25 -1.37 3.76
H -0.72 1.73 1.45
C 1.35 -1.29 4.38
C 0.19 -0.89 3.52
H -0.13 1.19 3.75
H 1.75 0.19 -1.41
H 0.88 1.96 -2.73
H -2.26 0.96 -3.40
H -1.61 0.26 1.90
H 1.26 0.81 2.75
C 0.23 1.09 -2.63
C -0.62 0.68 1.72
O -0.74 -1.63 3.29
H -2.03 0.64 -5.11
C -0.32 0.83 -4.04
O 0.46 0.68 -4.96
N -1.66 0.76 -4.18
C -0.76 -0.16 -0.47
S -1.02 1.44 -1.34
H 1.55 -0.53 5.13
C 1.01 -0.13 -2.13
H -0.71 -1.43 -2.19
O 0.03 -0.03 0.68
H 1.52 -0.60 -2.97
H 1.15 -2.25 4.86
H -1.74 -0.55 -0.20
H 0.45 -1.87 -0.93
C 0.23 0.53 2.96
C -0.01 -1.03 -1.46

### CC(=O)CCOc1[nH]cc2nc(C=O)ncc12, C11H11N3O3

Frequencies (harmonic, cm-1): 24, 56, 59, 73, 99, 116, 135, 156, 189, 211, 242, 254, 316, 339, 388, 418, 442, 450, 475, 537, 583, 599, 625, 645, 688, 715, 754, 773, 783, 786, 800, 822, 847, 943, 952, 964, 964, 1020, 1020, 1061, 1096, 1120, 1142, 1206, 1243, 1250, 1268, 1292, 1328, 1350, 1368, 1390, 1394, 1409, 1420, 1427, 1445, 1464, 1472, 1485, 1511, 1527, 1564, 1582, 1655, 1767, 1775, 2968, 3039, 3046, 3058, 3089, 3116, 3117, 3158, 3169, 3289, 3549
Zero-point energy: 561 kJ/mol
Entropy at 298.15 K (vibrations below 60 cm^-1 counted as 60): 523.0 J/(mol K)
Rotational constants (GHz): 1.750, 0.194, 0.180

28
C11H11N3O3
C -1.15 1.62 -0.76
H -2.32 3.38 -0.39
H -1.06 -0.22 1.51
H -2.19 4.69 1.92
H -0.62 -2.72 1.76
C 1.86 -1.26 -1.83
H 2.12 -0.39 -2.42
C 2.10 -3.49 -1.39
N -0.45 -0.76 0.91
C 0.97 -1.18 -0.74
H -0.60 3.61 -0.15
C 2.74 -4.79 -1.76
H -1.93 3.65 3.35
C -1.63 2.67 1.48
H -1.91 0.87 -0.55
O 3.50 -4.95 -2.68
C -1.42 2.89 -0.00
C -0.18 -2.10 1.01
O -1.82 1.57 1.94
H 2.44 -5.62 -1.10
N 2.42 -2.40 -2.16
C -1.59 3.89 2.35
N 1.30 -3.57 -0.36
H -0.56 4.25 2.40
O 0.14 1.14 -0.37
H -1.13 1.81 -1.84
C 0.71 -2.39 -0.01
C 0.22 -0.19 -0.12

### CC(=O)CCOc1cc(CO)c(C)c(NCc2cccnc2)n1, C17H21N3O3

Frequencies (harmonic, cm-1): 18, 24, 32, 36, 48, 55, 70, 92, 97, 124, 155, 168, 169, 174, 195, 221, 249, 271, 280, 296, 302, 330, 352, 378, 393, 400, 406, 430, 451, 457, 508, 512, 551, 598, 607, 633, 643, 662, 695, 709, 724, 772, 776, 784, 804, 819, 843, 854, 921, 931, 947, 958, 978, 983, 992, 1004, 1037, 1041, 1052, 1059, 1060, 1068, 1080, 1100, 1112, 1134, 1164, 1177, 1194, 1207, 1220, 1240, 1241, 1246, 1271, 1292, 1299, 1325, 1351, 1362, 1371, 1381, 1388, 1395, 1413, 1417, 1426, 1440, 1460, 1468, 1470, 1480, 1482, 1485, 1493, 1503, 1514, 1517, 1527, 1553, 1623, 1632, 1640, 1657, 1777, 3012, 3031, 3041, 3054, 3063, 3065, 3081, 3099, 3100, 3104, 3130, 3146, 3147, 3158, 3159, 3173, 3179, 3202, 3208, 3657, 3833
Zero-point energy: 953 kJ/mol
Entropy at 298.15 K (vibrations below 60 cm^-1 counted as 60): 660.5 J/(mol K)
Rotational constants (GHz): 0.326, 0.214, 0.162

44
C17H21N3O3
C -3.20 1.10 0.74
H 1.69 -2.09 -3.78
C 0.23 1.54 -1.01
H -0.38 0.69 -4.81
H -4.22 1.38 0.52
O -0.61 -1.35 -4.51
C -1.12 -2.03 2.31
H -2.67 0.84 -0.18
H 0.11 -2.27 0.56
H -2.08 -1.59 4.19
C -0.11 2.86 0.94
H -0.87 2.24 2.83
C -1.19 -1.48 3.58
H 1.05 -0.32 -4.95
H 3.16 -1.55 1.77
O -2.99 3.28 1.67
H 1.58 -2.83 -2.20
C 0.04 -1.86 1.57
C -1.01 1.97 1.78
H -0.71 1.96 -2.89
H 2.71 0.13 1.58
C -0.07 1.28 -2.35
H 3.02 -1.90 -2.63
C 2.39 -0.89 1.38
C 0.15 -0.16 -4.37
N 1.00 0.76 -0.27
C -2.47 2.22 1.43
H -0.38 3.91 1.09
C 1.93 -1.94 -2.73
C 0.48 0.15 -2.93
H -1.41 -1.25 -3.99
C 1.09 -1.14 2.11
N -0.19 -0.78 4.13
H 1.71 -0.04 3.85
H -3.17 0.21 1.38
C 0.91 -0.62 3.39
N 2.34 -1.10 -0.05
O -0.32 2.64 -0.46
C 1.52 -0.33 -0.85
H 0.93 2.70 1.19
H -1.96 -2.59 1.92
C 1.30 -0.69 -2.19
H -0.74 0.93 1.64
H 2.55 -2.02 -0.39